**Proton affinities, computed (isolated molecules, 298.15 K, machine-learned potential, ±0.6 kcal/mol)**

C=Cc1cccc(S(=O)(=O)NCCC)c1:

| ion formed | atom | proton affinity (kcal/mol) |
| --- | --- | --- |
| C=Cc1cccc(S(=O)(=[OH+])NCCC)c1 | O | 201.2 |

C=Cc1cccc(S(=O)(=O)NCCO)c1:

| ion formed | atom | proton affinity (kcal/mol) |
| --- | --- | --- |
| C=Cc1cccc(S(=O)(=[OH+])NCCO)c1 | O | 209.3 |